## Geometry, calculated (isolated molecules, Å, at the energy minimum)

41
C15H24O2
O -3.303 -1.327 -1.214
H 2.945 1.004 0.636
H 1.204 2.672 0.716
H -0.306 -2.181 -0.608
H 0.509 0.252 -3.352
C -0.875 -0.700 -2.001
H 2.217 0.857 -1.632
C -0.912 -1.268 -0.574
C 1.988 0.711 1.089
H 1.790 2.434 2.357
H 3.595 -1.821 2.843
C 2.385 -0.167 2.270
H 1.157 -1.150 -2.519
O 2.208 0.180 3.418
H -2.430 -2.773 -0.143
H -1.952 0.654 1.276
H 3.713 -1.421 1.105
C -0.226 -0.389 0.490
C -1.925 0.391 -2.244
H -2.660 -1.262 0.739
H -0.152 -1.003 1.399
H -1.153 -1.530 -2.653
H -0.702 2.551 2.261
H -4.099 0.292 -2.105
H -1.559 1.371 -1.936
H 1.713 -1.034 -0.138
C 1.192 0.628 -1.333
H 2.282 -2.232 1.731
H 0.670 1.584 -1.264
C -3.225 0.057 -1.502
C 3.048 -1.490 1.965
H -3.298 0.625 -0.569
H -1.088 1.556 0.051
C -0.179 1.632 1.994
C 1.206 -0.077 0.024
C -2.356 -1.690 -0.222
C 0.536 -0.259 -2.387
C -0.954 0.893 0.907
H -2.107 0.450 -3.318
H -0.136 1.018 2.895
C 1.240 1.961 1.545

Structure: CC(=O)[C@@H]1CCC[C@@H]2[C@H]1CC[C@@H]1CCOC[C@@H]12

41
C15H24O2
H 1.181 -0.724 -0.160
C 0.006 -3.062 -0.940
H 1.481 3.235 0.440
O 1.613 -3.143 0.875
C 0.290 1.903 -2.856
H 1.817 -1.544 2.068
C 0.662 -3.896 0.145
H -1.448 -2.157 0.339
H 1.156 2.929 2.762
C -1.241 -0.893 -1.371
H -2.782 -0.136 -0.120
C 0.838 0.941 1.982
H -0.036 4.045 0.797
C -0.642 -1.825 -0.333
H -0.529 2.493 2.591
H -0.950 -0.255 1.944
C -0.231 0.142 1.215
H 0.768 -2.756 -1.663
C -1.941 0.276 -0.686
H 0.294 2.963 -3.114
H 0.976 1.372 -3.509
H 1.203 -4.743 -0.272
H -0.995 2.840 -0.865
C 1.019 -2.025 1.508
C 0.451 2.406 2.116
H -0.440 -0.549 -2.031
C -0.254 2.221 -0.354
C 0.446 3.069 0.739
C 0.732 1.770 -1.419
H -1.753 1.597 0.950
H 0.253 -2.367 2.222
C 0.385 -1.069 0.507
C -1.061 1.064 0.292
H -1.955 -1.431 -1.999
O 1.843 1.370 -1.142
H -0.735 -3.664 -1.472
H 1.781 0.887 1.431
H -0.104 -4.281 0.833
H -0.728 1.544 -2.993
H 1.007 0.495 2.962
H -2.376 0.960 -1.419

Structure: CC(=O)[C@@H]1CCC[C@@H]2[C@H]3COCC[C@@H]3CC[C@@H]21

41
C15H24O2
C 0.783 -0.577 0.637
C 2.279 -2.996 -1.982
H 2.072 -2.280 0.476
H 0.853 -0.694 1.729
H 1.733 0.648 -0.852
H -1.350 4.701 -0.428
H -1.994 3.519 -1.580
H -2.668 -0.858 0.476
O -2.329 3.176 0.426
H -1.447 -2.432 -0.990
C 1.281 -1.993 -1.457
C 1.796 0.486 0.226
C -0.643 -0.111 0.329
C -2.315 1.765 0.501
H -0.117 2.127 -1.386
H 2.173 -3.099 -3.057
H -3.129 1.487 1.166
C -1.483 3.637 -0.618
C 0.049 -2.991 0.456
C -0.957 1.229 1.004
H 0.264 -3.959 -0.003
H 2.245 2.553 0.685
C 1.524 1.784 0.973
H 2.156 -3.962 -1.492
C 1.115 -1.956 0.053
C 0.109 2.310 0.755
H -0.064 3.108 1.480
H 1.668 1.603 2.043
H 0.665 3.614 -0.885
C -1.356 -2.524 0.095
H -2.083 -3.270 0.416
O 0.648 -1.285 -2.213
H -2.531 1.346 -0.491
H -0.715 0.021 -0.754
H 0.113 -3.133 1.538
H 3.284 -2.642 -1.747
H -1.635 -1.283 1.832
C -1.658 -1.177 0.740
C -0.129 2.911 -0.627
H -1.016 1.056 2.084
H 2.810 0.139 0.442

Structure: CC(=O)[C@@H]1CCC[C@H]2[C@@H]3COCC[C@@H]3CC[C@@H]21

48
C15H27NO3S2
H -0.441 1.480 -0.284
H 2.523 -1.552 2.280
H 0.421 -2.950 2.187
H -0.091 -1.191 2.745
H -1.983 -0.937 -1.304
C 1.152 -2.947 1.383
C -1.421 -0.409 -3.957
O 3.405 0.835 1.885
O 1.428 2.264 1.446
S 2.214 1.105 1.119
C 1.998 -1.672 1.331
H -1.575 0.603 3.178
H -3.544 1.308 1.749
C -0.933 0.720 2.303
O 0.385 0.487 -2.712
C -1.726 0.402 1.046
H 0.620 -3.090 0.444
C -0.762 0.083 -2.693
C -1.597 0.082 -1.429
H 0.929 0.140 3.251
C 3.053 -1.860 0.240
C -2.902 1.354 0.868
H 1.813 1.593 -1.171
H -0.661 -0.767 -4.644
H -2.154 -1.188 -3.754
C 2.694 1.302 -0.604
H 3.821 -1.092 0.272
S 3.903 2.626 -0.739
C -2.792 1.031 -1.616
H -1.943 0.425 -4.427
C 0.270 -0.207 2.452
H 3.082 0.366 -0.992
H -4.508 1.743 -0.527
C -3.695 1.028 -0.389
H -2.109 -0.625 1.115
C -0.809 0.449 -0.174
H -4.153 0.040 -0.284
H -3.360 0.747 -2.503
H 3.548 -2.818 0.390
C 1.109 -0.407 1.179
H 2.605 -1.890 -0.756
H 1.812 -3.800 1.538
H -0.609 1.757 2.267
N 0.281 -0.510 0.007
H 4.791 2.075 0.098
H -2.520 2.378 0.807
H -2.411 2.042 -1.788
H 0.841 -0.555 -0.833

Structure: CC(=O)[C@@H]1CCC[C@@H]2CC[C@](C(C)C)(S(=O)(=O)CS)N[C@H]21

48
C15H27NO3S2
O 0.338 -1.377 -3.576
H 2.764 -0.738 -0.221
H 0.274 0.796 -4.336
H 0.548 -1.353 0.789
H -0.386 -0.588 4.348
C 0.314 -0.300 0.974
C 0.176 1.648 -3.670
C -0.610 -0.263 2.211
O 1.412 -2.134 -1.480
C 1.521 -0.937 3.369
H 1.426 1.464 1.395
H 2.293 0.550 -2.223
H 1.163 2.073 -3.501
C 0.278 0.280 -1.459
H 2.021 -1.029 4.332
H -0.774 1.118 0.030
H 2.957 0.596 2.897
H -1.193 -1.188 2.224
H 1.645 1.881 -1.278
C 1.648 0.411 1.190
H -2.739 0.115 3.892
C 2.423 -0.201 2.375
O -1.324 1.989 1.798
H 3.391 0.885 0.019
H -3.498 -0.034 2.317
H 1.320 -1.953 3.021
C 2.473 0.303 -0.087
H -1.987 0.016 -3.381
H -0.569 2.156 -1.746
C -1.191 -2.209 -1.619
C -1.590 0.893 2.254
H -1.255 -3.380 -3.646
C -2.900 0.629 2.944
H -1.145 -2.350 -0.544
H -2.024 -1.564 -1.870
H -2.483 1.680 -3.119
N -0.434 0.189 -0.190
S -1.324 -3.830 -2.387
H -2.499 0.555 -1.764
C 1.727 0.790 -1.322
H -0.426 2.408 -4.167
S 0.346 -1.431 -2.138
C -0.521 1.254 -2.369
H 0.421 0.857 3.755
H -3.434 1.560 3.104
C -1.959 0.839 -2.666
C 0.206 -0.190 3.523
H 3.181 -0.887 1.996

Structure: CC(=O)[C@@H]1CCC[C@H]2CC[C@@](C(C)C)(S(=O)(=O)CS)N[C@@H]21

27
C10H16O
H 1.098 -1.172 1.147
H -0.237 3.173 0.180
C -0.681 -1.667 0.066
H 1.307 1.104 0.634
H -2.601 -1.792 1.040
C 0.000 1.384 -1.059
C -2.052 0.279 0.800
C 0.628 -0.899 0.194
H -0.638 0.774 -1.697
C 3.013 -0.705 -0.769
H 3.655 -1.155 -1.521
H 0.785 1.826 -1.670
H -0.482 -2.732 0.188
H -1.794 2.662 -0.507
H -2.455 0.336 -0.216
H 3.410 -0.891 0.229
H 2.994 0.376 -0.916
O 1.287 -1.911 -1.870
C -1.702 -1.176 1.085
H -2.839 0.637 1.466
C -0.827 2.317 -0.144
H -1.298 -1.274 2.097
C 0.424 0.618 0.216
H -1.080 -1.545 -0.942
H -0.691 1.493 1.957
C 1.613 -1.252 -0.905
C -0.835 1.193 0.918

Structure: CC(=O)[C@@H]1CCC[C@@H]2CC[C@@H]21